Conformers (computed, gas phase, atoms numbered as in the SMILES, hydrogens last, ±0.004 eV)

Nc1ccc([C@@H](O)[C@@H](O)CC(F)F)cc1:

{"conformer": "1", "shape": "H16-N1-C2-C3 -157°; C4-C5-C6-O7 133°; C5-C6-O7-H21 -40°; C5-C6-C8-O9 -69°; C6-C8-O9-H23 -53°", "delta_e_ev": 0.000}
{"conformer": "2", "shape": "H16-N1-C2-C3 -157°; C4-C5-C6-O7 136°; C5-C6-O7-H21 -48°; C5-C6-C8-O9 58°; C6-C8-O9-H23 -59°", "delta_e_ev": 0.012}
{"conformer": "3", "shape": "H16-N1-C2-C3 26°; C4-C5-C6-O7 -19°; C5-C6-O7-H21 168°; C5-C6-C8-O9 -179°; C6-C8-O9-H23 -75°; hydrogen bond O7-H···O9 2.26 Å", "delta_e_ev": 0.043}
{"conformer": "4", "shape": "H16-N1-C2-C3 -157°; C4-C5-C6-O7 134°; C5-C6-O7-H21 -48°; C5-C6-C8-O9 59°; C6-C8-O9-H23 -57°", "delta_e_ev": 0.075}
{"conformer": "5", "shape": "H16-N1-C2-C3 -27°; C4-C5-C6-O7 141°; C5-C6-O7-H21 -162°; C5-C6-C8-O9 -68°; C6-C8-O9-H23 -45°; hydrogen bond O9-H···O7 2.23 Å", "delta_e_ev": 0.091}

Nc1ccc([C@@H](O)[C@@H](O)CCCl)cc1:

{"conformer": "1", "shape": "H15-N1-C2-C3 27°; C4-C5-C6-O7 158°; C5-C6-O7-H20 -64°; C5-C6-C8-O9 176°; C6-C8-O9-H22 47°; hydrogen bond O9-H···O7 2.23 Å", "delta_e_ev": 0.000}
{"conformer": "2", "shape": "H15-N1-C2-C3 -156°; C4-C5-C6-O7 142°; C5-C6-O7-H20 -158°; C5-C6-C8-O9 62°; C6-C8-O9-H22 -53°", "delta_e_ev": 0.035}
{"conformer": "3", "shape": "H15-N1-C2-C3 -26°; C4-C5-C6-O7 138°; C5-C6-O7-H20 -49°; C5-C6-C8-O9 61°; C6-C8-O9-H22 -58°", "delta_e_ev": 0.053}
{"conformer": "4", "shape": "H15-N1-C2-C3 157°; C4-C5-C6-O7 122°; C5-C6-O7-H20 -38°; C5-C6-C8-O9 -72°; C6-C8-O9-H22 -49°; hydrogen bond O9-H···O7 2.16 Å", "delta_e_ev": 0.062}
{"conformer": "5", "shape": "H15-N1-C2-C3 156°; C4-C5-C6-O7 -23°; C5-C6-O7-H20 167°; C5-C6-C8-O9 -180°; C6-C8-O9-H22 -70°; hydrogen bond O7-H···O9 2.26 Å", "delta_e_ev": 0.064}